Computed forces (±0.2 kcal/mol/Å), one bond to hydrogen stretched or pressed. Atoms in the order of the SMILES, hydrogens last

molecule                  bond    relaxed length (Å)  length (Å)  force on H, away from its neighbour (kcal/mol/Å)  energy above the relaxed shape (kcal/mol)
Nc1ccc(CO[SiH2]Cl)cc1     N1–H13  1.006               1.207       -114.8                                            14.3
C=CCC/C(=N/C)[Si](C)(C)C  C4–H18  1.094               1.313       -87.3                                             11.8